# Computed conformers of CO[C@@H]1CC[C@@]2(NC(=O)N[C@H]3CN[C@@H](N)C3)[C@@H](CC[C@@H]2NO)C1 (isolated molecules, atoms numbered as in the SMILES, hydrogens last, from a machine-learned potential, ±0.1 kcal/mol)

| conformer | shape | ΔE (kcal/mol) |
| --- | --- | --- |
| 1 | C1-O2-C3-C4 -70°; C5-C6-N7-C8 -41°; C6-N7-C8-O9 159°; N7-C8-N10-C11 -170°; C8-N10-C11-C12 66°; O2 on C3 axial; N7 on C6 axial; C20 on C6 equatorial; C18 on C17 equatorial; hydrogen bond N10-H···O22 1.81 Å; hydrogen bond O22-H···N15 1.94 Å | 0.00 |
| 2 | C1-O2-C3-C4 -67°; C5-C6-N7-C8 -47°; C6-N7-C8-O9 -10°; N7-C8-N10-C11 168°; C8-N10-C11-C12 79°; O2 on C3 axial; N7 on C6 axial; C20 on C6 equatorial; C18 on C17 equatorial; hydrogen bond O22-H···O9 1.93 Å | 6.25 |
| 3 | C1-O2-C3-C4 -164°; C5-C6-N7-C8 -56°; C6-N7-C8-O9 15°; N7-C8-N10-C11 23°; C8-N10-C11-C12 65°; O2 on C3 axial; N7 on C6 axial; C20 on C6 equatorial; C18 on C17 equatorial | 7.63 |
| 4 | C1-O2-C3-C4 -69°; C5-C6-N7-C8 -57°; C6-N7-C8-O9 13°; N7-C8-N10-C11 -171°; C8-N10-C11-C12 74°; O2 on C3 axial; N7 on C6 axial; C20 on C6 equatorial; C18 on C17 equatorial | 7.76 |
| 5 | C1-O2-C3-C4 54°; C5-C6-N7-C8 -62°; C6-N7-C8-O9 26°; N7-C8-N10-C11 171°; C8-N10-C11-C12 166°; O2 on C3 axial; N7 on C6 axial; C20 on C6 equatorial; C18 on C17 equatorial; hydrogen bond O22-H···O9 1.84 Å | 8.48 |